Electron affinities of radicals, computed (isolated molecules, 298.15 K, machine-learned potential, ±0.5 kcal/mol)

radical,anion,electron affinity (kcal/mol)
C=CC=CC=CC[O],C=CC=CC=CC[O-],50.5